## Geometry, calculated (gas phase, Å, at the energy minimum)

21
C8H9ClOS2
H -0.3942 2.6139 3.3334
C -2.2578 1.5869 2.9884
C -0.6835 1.7867 1.2990
C -1.6624 1.0945 0.6392
O 1.1838 0.3343 -0.9221
C -1.0272 2.0715 2.6489
H 0.2468 2.0633 0.8272
S -1.0262 -1.1026 -0.9243
C -1.6391 0.6013 -0.7659
C 1.5562 -2.0291 -0.9553
Cl 2.1237 -1.8553 -3.6046
H 0.9510 -2.9036 -1.1902
C 2.7141 -1.8944 -1.9194
H 3.3900 -2.7395 -1.8419
H 3.2523 -0.9677 -1.7507
H 1.9503 -2.1507 0.0571
H -2.6313 0.5934 -1.2124
S -3.0034 0.7872 1.6717
C 0.7063 -0.7749 -0.9397
H -2.7674 1.6636 3.9336
H -0.9819 1.2212 -1.3720

Structure: O=C(CCCl)SCc1cccs1

17
C5H7F3OS
H 1.0529 2.0664 0.2322
H 1.0925 0.7279 2.9866
C 0.6430 0.8544 2.0041
H -0.0088 -2.3907 -0.8373
H -0.4016 1.1384 2.1021
F 2.7149 1.6700 1.2557
F 1.2158 3.1107 1.9219
H -1.3642 -2.1279 -2.9343
S 0.7314 -0.7304 1.1595
H -1.8256 -0.4903 -2.3954
O -1.1656 0.5674 -0.1230
C -0.8276 -1.6749 -0.8996
H -1.7268 -2.1547 -0.5065
C -0.5528 -0.4678 -0.0290
C -1.0696 -1.2698 -2.3333
C 1.3846 1.9363 1.2598
F 0.1076 -0.7649 -2.8637

Structure: O=C(CCF)SCC(F)F

17
C5H8F2OS
F 2.3944 -1.3600 -2.1824
H 0.5470 1.2192 2.1191
S 1.0195 -0.9809 0.6144
C 1.0139 -1.4497 -2.1075
H -1.0864 0.6651 2.4898
H -1.9709 2.2252 0.7126
C -0.4485 1.0719 1.7019
H -1.1603 3.0730 2.0571
H 1.1404 -2.9873 -0.6178
F -0.1458 2.9674 0.3290
H 0.6801 -2.0900 -2.9243
O -1.3010 -0.0641 -0.2279
C -0.4152 0.0485 0.5855
H 0.6008 -0.4509 -2.2312
C -1.0255 2.3824 1.2269
C 0.6161 -2.0481 -0.7816
H -0.4586 -2.2215 -0.7636

Structure: O=C(CCF)SCCF